Reaction enthalpies from bond strengths (computed, gas phase, 298.15 K, bond dissociation enthalpies in kJ/mol, ±2 kJ/mol)

O=C(O)c1onnc1C=C(c1ccc[nH]1)C(F)F + ClCl → O=C(O)c1onnc1C=C(c1cc(Cl)c[nH]1)C(F)F + Cl; broken C-H in O=C(O)c1onnc1C=C(c1ccc[nH]1)C(F)F 502, Cl-Cl in ClCl 242; formed C-Cl in O=C(O)c1onnc1C=C(c1cc(Cl)c[nH]1)C(F)F 424, H-Cl in Cl 431; ΔH 744 - 855 = -111 kJ/mol

O=C(O)n1cccn1 + F → O=C(O)F + c1cn[nH]c1; broken C-N in O=C(O)n1cccn1 432, F-H in F 570; formed C-F in O=C(O)F 509, N-H in c1cn[nH]c1 456; ΔH 1002 - 965 = 37 kJ/mol

O=C(O)n1ccnn1 + CCl → COC(=O)n1ccnn1 + Cl; broken O-H in O=C(O)n1ccnn1 481, C-Cl in CCl 350; formed O-C in COC(=O)n1ccnn1 381, H-Cl in Cl 431; ΔH 831 - 812 = 19 kJ/mol

O=C(O)n1cnc(O)n1 + [H][H] → O + O=C(O)n1cncn1; broken O-C in O=C(O)n1cnc(O)n1 511, H-H in [H][H] 435; formed O-H in O 496, C-H in O=C(O)n1cncn1 500; ΔH 946 - 996 = -50 kJ/mol